**Enthalpies of isomers of C13H11NO2 (calculated, gas phase, 298.15 K, machine-learned potential, ±1.1 kJ/mol)**

isomer,ΔH relative to the lowest isomer listed (kJ/mol)
C#CC[C@@H]1C(=O)NC(=O)[C@@H]1c1ccccc1,7
C#CC[C@@H]1C(=O)NC(=O)[C@H]1c1ccccc1,0